## Calculated bond lengths and angles (isolated molecules, atoms numbered as in the SMILES, hydrogens last)

### C=CO[C@H](/C=C\SC)C(C)C

bond	length (Å)
C1=C2	1.334
C2-O3	1.355
O3-C4	1.430
C4-C5	1.496
C5=C6	1.336
C6-S7	1.750
S7-C8	1.803
C4-C9	1.529
C9-C10	1.524
C9-C11	1.524

angle	value (degrees)
C1-C2-O3	128.4
C2-O3-C4	117.0
O3-C4-C5	108.9
O3-C4-C9	106.7
C5-C4-C9	113.2
C4-C5-C6	125.9
C5-C6-S7	124.2
C6-S7-C8	99.2
C4-C9-C10	110.5
C4-C9-C11	110.4
C10-C9-C11	110.4

### O=C(O)C[C@H](O)/C=C/O

bond	length (Å)
O1=C2	1.209
C2-O3	1.342
C2-C4	1.502
C4-C5	1.534
C5-O6	1.411
C5-C7	1.504
C7=C8	1.329
C8-O9	1.366

angle	value (degrees)
O1-C2-O3	122.2
O1-C2-C4	124.8
O3-C2-C4	113.0
C2-C4-C5	111.6
C4-C5-O6	111.1
C4-C5-C7	110.9
O6-C5-C7	113.2
C5-C7-C8	122.8
C7-C8-O9	121.4

### CC(C)(C)CN(C=O)CCCl

bond	length (Å)
C1-C2	1.526
C2-C3	1.526
C2-C4	1.527
C2-C5	1.536
C5-N6	1.454
N6-C7	1.354
C7=O8	1.218
N6-C9	1.451
C9-C10	1.515
C10-Cl11	1.789

angle	value (degrees)
C1-C2-C3	109.4
C1-C2-C4	109.5
C1-C2-C5	111.2
C3-C2-C4	109.5
C3-C2-C5	110.3
C4-C2-C5	106.9
C2-C5-N6	115.7
C5-N6-C7	121.1
C5-N6-C9	121.4
C7-N6-C9	117.4
N6-C7-O8	124.4
N6-C9-C10	113.0
C9-C10-Cl11	111.3

### NC(=O)N[C@H](CC(=O)O)C(=O)O

bond	length (Å)
N1-C2	1.380
C2=O3	1.219
C2-N4	1.362
N4-C5	1.436
C5-C6	1.526
C6-C7	1.500
C7=O8	1.205
C7-O9	1.343
C5-C10	1.515
C10=O11	1.199
C10-O12	1.346

angle	value (degrees)
N1-C2-O3	122.8
N1-C2-N4	114.7
O3-C2-N4	122.5
C2-N4-C5	119.7
N4-C5-C6	113.3
N4-C5-C10	108.3
C6-C5-C10	113.1
C5-C6-C7	111.9
C6-C7-O8	125.1
C6-C7-O9	112.1
O8-C7-O9	122.9
C5-C10-O11	125.5
C5-C10-O12	111.0
O11-C10-O12	123.4

### OB(O)c1cccc(CCl)c1

bond	length (Å)
O1-B2	1.361
B2-O3	1.366
B2-C4	1.566
C4:C5	1.399
C5:C6	1.390
C6:C7	1.389
C7:C8	1.393
C8-C9	1.494
C9-Cl10	1.798
C8:C11	1.392
C11:C4	1.398

angle	value (degrees)
O1-B2-O3	117.8
O1-B2-C4	118.0
O3-B2-C4	124.1
B2-C4-C5	122.7
B2-C4-C11	119.5
C5-C4-C11	117.8
C4-C5-C6	121.3
C5-C6-C7	119.8
C6-C7-C8	120.2
C7-C8-C9	120.4
C7-C8-C11	119.3
C9-C8-C11	120.3
C8-C9-Cl10	111.2
C8-C11-C4	121.6

### C[Si](C)(C)/C=C/C=C/Oc1ccccc1

bond	length (Å)
C1-Si2	1.868
Si2-C3	1.869
Si2-C4	1.869
Si2-C5	1.858
C5=C6	1.347
C6-C7	1.450
C7=C8	1.337
C8-O9	1.364
O9-C10	1.373
C10:C11	1.390
C11:C12	1.393
C12:C13	1.388
C13:C14	1.393
C14:C15	1.387
C15:C10	1.391

angle	value (degrees)
C1-Si2-C3	109.9
C1-Si2-C4	109.9
C1-Si2-C5	109.4
C3-Si2-C4	108.9
C3-Si2-C5	109.1
C4-Si2-C5	109.5
Si2-C5-C6	124.5
C5-C6-C7	124.6
C6-C7-C8	121.8
C7-C8-O9	121.2
C8-O9-C10	117.3
O9-C10-C11	122.8
O9-C10-C15	116.4
C11-C10-C15	120.8